One bond to hydrogen stretched or pressed, computed positions (Å) and forces (kJ/mol/Å, ±0.9). Atoms in the order of the SMILES, hydrogens last

molecule,bond,relaxed length (Å),length (Å),"force on H, away from its neighbour (kJ/mol/Å)",energy above the relaxed shape (kJ/mol)
O=C(/C=C(/O)C(F)F)CCc1ccccc1,C14–H26,1.082,1.298,-404.7,53.8
C=C[C@H](O)C[C@@H](C=C)C(C)=O,C10–H23,1.085,1.193,-262.2,15.7
ClCc1ccc(Cl)[nH]1,C5–H12,1.075,0.989,385.1,15.1
OCCC(CO)CO,O6–H17,0.959,1.151,-501.6,60.3

**O=C(/C=C(/O)C(F)F)CCc1ccccc1**

atom x y z Fx Fy Fz
O1 -1.118 -2.083 -0.570 0.2 -0.4 -0.4
C2 -1.341 -0.888 -0.480 1.3 -0.2 1.4
C3 -2.663 -0.287 -0.721 -3.2 -2.6 -0.7
C4 -3.784 -0.985 -0.959 1.9 0.4 0.3
O5 -4.944 -0.342 -1.184 0.4 -0.9 -0.3
C6 -3.858 -2.492 -1.030 -3.3 2.6 -0.6
F7 -5.126 -2.864 -0.667 1.0 0.6 -0.1
F8 -3.694 -2.896 -2.310 0.7 -0.2 -0.8
C9 -0.254 0.092 -0.102 -1.4 0.1 -0.7
C10 1.090 -0.570 0.167 -0.1 -4.4 0.1
C11 2.137 0.447 0.528 -0.8 -1.7 -1.2
C12 2.911 1.054 -0.461 -2.1 -0.1 5.7
C13 3.849 2.028 -0.135 15.7 15.2 -1.8
C14 4.025 2.409 1.190 244.9 252.0 85.9
C15 3.261 1.810 2.185 14.5 16.8 14.3
C16 2.324 0.837 1.853 1.6 0.3 -5.2
H17 -2.744 0.791 -0.698 0.2 1.9 -0.1
H18 -5.658 -0.987 -1.211 -0.2 0.1 0.5
H19 -3.140 -2.996 -0.399 1.5 -1.5 1.4
H20 -0.169 0.825 -0.910 0.1 0.6 -0.4
H21 -0.591 0.659 0.770 0.2 0.1 0.5
H22 0.975 -1.297 0.972 0.7 2.1 -2.3
H23 1.395 -1.131 -0.716 -0.7 0.9 1.8
H24 2.781 0.754 -1.494 1.3 1.2 0.2
H25 4.443 2.484 -0.914 -0.1 -0.4 -0.7
H26 4.904 3.314 1.496 -274.1 -282.1 -95.1
H27 3.397 2.096 3.219 -1.0 -1.6 -2.6
H28 1.737 0.368 2.633 0.6 1.0 1.0

**C=C[C@H](O)C[C@@H](C=C)C(C)=O**

atom x y z Fx Fy Fz
C1 3.651 -1.199 0.877 4.3 -1.6 -0.9
C2 2.969 -0.351 0.111 -3.5 0.5 1.3
C3 1.594 0.163 0.427 -1.5 1.2 1.3
O4 1.068 -0.367 1.632 0.3 -1.5 -2.1
C5 0.648 -0.068 -0.750 0.7 -2.7 3.8
C6 -0.774 0.394 -0.442 -1.8 4.8 -1.1
C7 -1.609 0.471 -1.691 0.1 0.4 1.7
C8 -2.284 1.553 -2.076 1.5 0.0 1.6
C9 -1.481 -0.579 0.500 -6.6 -14.4 5.8
C10 -2.434 0.027 1.488 -124.3 -168.3 106.9
O11 -1.304 -1.776 0.415 2.5 2.1 -2.1
H12 3.246 -1.553 1.813 0.0 0.0 0.8
H13 4.632 -1.544 0.585 -1.7 0.4 0.9
H14 3.399 0.008 -0.817 0.6 0.2 -1.9
H15 1.657 1.241 0.608 0.3 -1.2 0.0
H16 0.857 -1.294 1.477 0.2 1.7 0.3
H17 1.029 0.469 -1.619 0.3 1.6 -1.9
H18 0.628 -1.131 -1.001 0.3 0.8 -0.5
H19 -0.755 1.380 0.029 0.2 -0.3 -1.1
H20 -1.651 -0.437 -2.283 -0.7 -0.1 0.0
H21 -2.257 2.467 -1.496 0.1 -0.4 -0.5
H22 -2.872 1.555 -2.982 -0.6 -0.4 -1.1
H23 -3.065 -0.826 2.034 138.2 187.7 -120.1
H24 -3.098 0.732 0.985 -5.2 -5.5 3.4
H25 -1.853 0.585 2.222 -3.5 -5.1 5.5

**ClCc1ccc(Cl)[nH]1**

atom x y z Fx Fy Fz
Cl1 2.561 1.125 1.181 0.0 0.3 -0.4
C2 1.287 1.439 -0.057 -1.4 1.5 1.8
C3 0.306 0.340 -0.128 0.2 0.7 1.8
C4 -0.074 -0.445 -1.188 -1.1 0.1 5.2
C5 -1.085 -1.337 -0.734 180.1 260.8 200.3
C6 -1.271 -1.058 0.594 7.1 4.6 -4.6
Cl7 -2.310 -1.777 1.739 -1.2 -0.2 1.1
N8 -0.446 -0.035 0.959 1.5 1.3 2.2
H9 0.839 2.387 0.229 0.9 -1.4 -0.2
H10 1.790 1.550 -1.011 0.4 0.3 -0.6
H11 0.326 -0.381 -2.185 0.6 0.1 -0.9
H12 -1.568 -2.028 -1.252 -186.8 -268.2 -203.7
H13 -0.313 0.284 1.902 -0.3 -0.1 -1.9

**OCCC(CO)CO**

atom x y z Fx Fy Fz
O1 -1.841 -1.345 -0.292 1.4 -1.3 0.0
C2 -1.688 0.047 -0.592 -0.5 1.0 0.7
C3 -0.871 0.714 0.493 1.3 0.0 -0.3
C4 0.628 0.387 0.566 -1.0 -4.0 1.1
C5 1.332 0.554 -0.772 15.6 13.7 21.1
O6 1.083 1.820 -1.375 204.5 352.8 260.0
C7 0.965 -0.976 1.171 2.5 -0.2 -1.2
O8 0.755 -2.068 0.301 -2.5 -0.2 -0.7
H9 -2.348 -1.756 -0.994 -1.2 -0.2 -0.1
H10 -1.216 0.178 -1.567 0.3 -0.3 -0.6
H11 -2.674 0.515 -0.626 -0.8 0.2 -0.6
H12 -1.334 0.491 1.458 -0.3 -0.2 1.3
H13 -0.974 1.787 0.331 0.3 1.1 -0.7
H14 1.057 1.122 1.260 0.6 0.8 -1.8
H15 0.980 -0.188 -1.483 -3.6 2.2 -6.0
H16 2.406 0.388 -0.644 -3.0 -3.2 0.1
H17 1.578 2.629 -0.723 -213.6 -361.9 -274.2
H18 0.404 -1.102 2.103 -0.5 -0.5 1.9
H19 2.027 -0.997 1.422 -1.3 0.0 -0.4
H20 -0.185 -2.064 0.072 1.5 0.3 0.4